Reaction energies (computed, isolated molecules, 298.15 K, ±0.6 kcal/mol)

reaction,type,reaction enthalpy (kcal/mol)
COC(=O)OCC(F)F + chlorine (ClCl) → COC(=O)OC(Cl)C(F)F + hydrogen chloride (Cl),chlorination of a saturated carbon,-27.2
COC(=O)OCC(F)F + chlorine (ClCl) → O=C(OCCl)OCC(F)F + hydrogen chloride (Cl),chlorination of a saturated carbon,-27.6
COC(=O)OCC(F)F + methane (C) → CCOC(=O)OC + FCF,exchange of groups with methane,5.2
COC(=O)OCC(F)F + water (O) → COC(=O)O + OCC(F)F,hydrolysis of the C(=O)-O bond,1.5
COC(=O)OCC(F)F + water (O) → methanol (CO) + O=C(O)OCC(F)F,hydrolysis of the C(=O)-O bond,4.9
COC(=O)OCC(F)F + methane (C) → CC(F)F + dimethyl carbonate (COC(=O)OC),exchange of groups with methane,0.7
COC(=O)OCC1CCC1 + hydrogen ([H][H]) → CCC(C)COC(=O)OC,opening of the four-membered ring with hydrogen,-35.3
COC(=O)OCC1CCC1 + water (O) → methanol (CO) + O=C(O)OCC1CCC1,hydrolysis of the C(=O)-O bond,4.6
COC(=O)OCC1CCC1 + methane (C) → methylcyclobutane (CC1CCC1) + dimethyl carbonate (COC(=O)OC),exchange of groups with methane,5.5
COC(=O)OCC1CCC1 + chlorine (ClCl) → COC(=O)OCC1CC(Cl)C1 + hydrogen chloride (Cl),chlorination of a saturated carbon,-31.9
COC(=O)OCC1CCC1 + water (O) → COC(=O)O + hydroxymethylcyclobutane (OCC1CCC1),hydrolysis of the C(=O)-O bond,4.6
COC(=O)OCC1CCC1 + chlorine (ClCl) → COC(=O)OCC1CCC1Cl + hydrogen chloride (Cl),chlorination of a saturated carbon,-32.7
COC(=O)OCC1CCC1 + hydrogen ([H][H]) → CCCCCOC(=O)OC,opening of the four-membered ring with hydrogen,-34.1